A distorted molecule: computed positions (Å) and forces (kcal/mol/Å, ±0.2); atoms in the order of the SMILES, hydrogens last

# OC/C=C\C=N\CCl

Energy above the relaxed shape: 12.3 kcal/mol

16
positions, forces
O -0.325 -1.856 -1.232 0.4 -0.1 -0.2
C 0.972 -1.596 -0.735 -0.3 0.3 0.5
C 1.516 -0.270 -1.202 -0.1 -1.0 -0.2
C 1.087 0.936 -0.797 0.3 0.5 0.3
C 0.030 1.185 0.178 -1.3 0.8 0.5
N -0.894 0.344 0.453 -4.7 -1.4 1.2
C -1.837 0.746 1.460 -75.1 -16.3 -27.1
Cl -1.639 -0.279 2.906 -1.1 1.4 -2.9
H -0.893 -1.238 -0.750 -0.1 0.1 0.1
H 0.979 -1.622 0.360 0.0 -0.1 -0.4
H 1.611 -2.398 -1.097 0.1 -0.1 0.2
H 2.322 -0.290 -1.925 0.0 0.1 -0.1
H 1.576 1.821 -1.183 0.0 0.1 0.1
H 0.052 2.159 0.675 0.1 0.3 -0.1
H -1.708 1.780 1.785 -3.9 -0.3 -1.2
H -3.050 0.547 1.031 85.9 15.7 29.4